Relaxed molecules, calculated positions (Å). Atoms in the order of the SMILES, hydrogens last

24
C8H14OSi
C -0.185 1.746 2.364
C -1.090 2.128 1.225
O -1.071 3.227 0.717
C -2.015 1.040 0.700
C -1.312 0.300 -0.401
C -0.942 -0.979 -0.320
C -0.190 -1.726 -1.355
C 0.590 -1.041 -2.426
C 1.334 -1.753 -1.312
Si 2.278 -0.767 -0.057
H 0.551 2.524 2.537
H -0.787 1.602 3.263
H 0.309 0.798 2.150
H -2.913 1.527 0.318
H -2.285 0.349 1.499
H -1.078 0.879 -1.287
H -1.197 -1.540 0.575
H -0.636 -2.673 -1.633
H 0.600 -1.492 -3.407
H 0.619 0.039 -2.426
H 1.775 -2.704 -1.589
H 1.923 0.663 -0.146
H 1.999 -1.233 1.320
H 3.726 -0.915 -0.309

Bonds of each atom but hydrogen, with their lengths:
C1: C2 1.504, H11 1.085, H12 1.091, H13 1.090
C2: C1 1.504, O3 1.211, C4 1.522
O3: C2 1.211
C4: C2 1.522, C5 1.501, H14 1.091, H15 1.090
C5: C4 1.501, C6 1.334, H16 1.084
C6: C5 1.334, C7 1.481, H17 1.087
C7: C6 1.481, C8 1.492, C9 1.525, H18 1.083
C8: C7 1.492, C9 1.517, H19 1.080, H20 1.080
C9: C7 1.525, C8 1.517, Si10 1.854, H21 1.084
Si10: C9 1.854, H22 1.476, H23 1.480, H24 1.477

Double bonds: C2=O3, C5=C6

C5=C6 E: C4 and C7 on opposite sides

SMILES: CC(=O)C/C=C/[C@H]1C[C@H]1[SiH3]

---

20
C6H10O2S2
C -1.275 -2.265 1.310
C -0.718 -1.158 0.802
C 0.181 -1.166 -0.347
C 0.938 -0.145 -0.781
S 1.874 -0.241 -2.245
C 3.095 1.041 -1.907
S -1.164 0.375 1.586
C -2.153 1.174 0.359
O 0.023 1.159 1.774
O -2.009 0.082 2.705
H -1.042 -3.233 0.884
H -1.945 -2.210 2.154
H 0.218 -2.110 -0.881
H 0.977 0.796 -0.246
H 2.601 1.982 -1.676
H 3.681 1.161 -2.814
H 3.748 0.747 -1.090
H -3.047 0.580 0.189
H -1.573 1.290 -0.553
H -2.409 2.145 0.777

Bonds of each atom but hydrogen, with their lengths:
C1: C2 1.339, H11 1.083, H12 1.079
C2: C1 1.339, C3 1.459, S7 1.779
C3: C2 1.459, C4 1.343, H13 1.085
C4: C3 1.343, S5 1.740, H14 1.083
S5: C4 1.740, C6 1.802
C6: S5 1.802, H15 1.088, H16 1.086, H17 1.086
S7: C2 1.779, C8 1.767, O9 1.435, O10 1.432
C8: S7 1.767, H18 1.087, H19 1.087, H20 1.088
O9: S7 1.435
O10: S7 1.432

Double bonds: C1=C2, C3=C4, S7=O9, S7=O10

C3=C4 E: C2 and S5 on opposite sides

SMILES: C=C(/C=C/SC)S(C)(=O)=O

---

28
C13H14S
C 3.397 -1.115 4.040
C 2.726 -0.378 3.139
C 3.017 1.081 2.948
C 1.691 -0.999 2.326
C 0.950 -0.360 1.396
C -0.066 -1.026 0.617
C -0.869 -0.450 -0.309
C -0.900 0.960 -0.624
C -1.572 1.533 -1.646
C -2.301 0.846 -2.702
C -2.066 -0.368 -3.307
C -3.001 -0.670 -4.331
C -3.931 0.317 -4.499
S -3.670 1.614 -3.418
H 3.182 -2.166 4.171
H 4.169 -0.679 4.660
H 2.129 1.684 3.137
H 3.336 1.282 1.924
H 3.804 1.407 3.623
H 1.517 -2.057 2.494
H 1.125 0.693 1.217
H -0.183 -2.090 0.797
H -1.574 -1.084 -0.833
H -0.378 1.631 0.046
H -1.580 2.614 -1.697
H -1.228 -0.996 -3.051
H -2.978 -1.572 -4.922
H -4.749 0.347 -5.198

Bonds of each atom but hydrogen, with their lengths:
C1: C2 1.344, H15 1.081, H16 1.082
C2: C1 1.344, C3 1.500, C4 1.455
C3: C2 1.500, H17 1.090, H18 1.091, H19 1.087
C4: C2 1.455, C5 1.350, H20 1.085
C5: C4 1.350, C6 1.443, H21 1.082
C6: C5 1.443, C7 1.354, H22 1.085
C7: C6 1.354, C8 1.445, H23 1.083
C8: C7 1.445, C9 1.351, H24 1.082
C9: C8 1.351, C10 1.456, H25 1.082
C10: C9 1.456, C11 1.377, S14 1.725
C11: C10 1.377, C12 1.419, H26 1.078
C12: C11 1.419, C13 1.366, H27 1.079
C13: C12 1.366, S14 1.708, H28 1.076
S14: C10 1.725, C13 1.708

Double bonds: C1=C2, C4=C5, C6=C7, C8=C9
Aromatic bonds: C10:C11, C10:S14, C11:C12, C12:C13, C13:S14

C4=C5 E: C2 and C6 on opposite sides
C6=C7 Z: C5 and C8 on the same side
C8=C9 Z: C7 and C10 on the same side

SMILES: C=C(C)/C=C/C=C\C=C/c1cccs1

---

28
C10H14N2O2
N -3.089 -1.620 0.281
C -1.939 -0.843 -0.203
C -1.965 0.572 0.374
C -0.932 1.479 -0.309
C 0.451 0.885 -0.389
C 0.914 0.316 -1.574
C 2.174 -0.262 -1.663
C 3.017 -0.283 -0.552
N 4.263 -0.916 -0.611
C 2.566 0.290 0.638
C 1.306 0.868 0.716
C -1.825 0.610 1.899
O -1.253 1.495 2.482
O -2.421 -0.382 2.564
H -3.944 -1.308 -0.164
H -2.980 -2.600 0.063
H -1.901 -0.777 -1.293
H -1.031 -1.352 0.119
H -2.959 0.991 0.177
H -0.907 2.425 0.228
H -1.283 1.683 -1.323
H 0.282 0.331 -2.454
H 2.506 -0.697 -2.597
H 4.927 -0.570 0.062
H 4.667 -0.940 -1.533
H 3.210 0.287 1.509
H 0.978 1.310 1.646
H -2.830 -0.999 1.911

Bonds of each atom but hydrogen, with their lengths:
N1: C2 1.470, H15 1.013, H16 1.010
C2: N1 1.470, C3 1.528, H17 1.093, H18 1.090
C3: C2 1.528, C4 1.535, C12 1.532, H19 1.097
C4: C3 1.535, C5 1.507, H20 1.088, H21 1.092
C5: C4 1.507, C6 1.394, C11 1.397
C6: C5 1.394, C7 1.389, H22 1.084
C7: C6 1.389, C8 1.395, H23 1.082
C8: C7 1.395, N9 1.399, C10 1.396
N9: C8 1.399, H24 1.007, H25 1.007
C10: C8 1.396, C11 1.388, H26 1.083
C11: C5 1.397, C10 1.388, H27 1.081
C12: C3 1.532, O13 1.204, O14 1.335
O13: C12 1.204
O14: C12 1.335, H28 0.987

Double bond: C12=O13
Aromatic bonds: C5:C6, C5:C11, C6:C7, C7:C8, C8:C10, C10:C11

C3 [C@H]: H19, C4, C12 anticlockwise seen from C2

SMILES: NC[C@H](Cc1ccc(N)cc1)C(=O)O

---

22
C9H9BrF2O
F -0.473 3.323 0.320
C -0.085 2.793 1.514
F -0.063 3.808 2.414
C -1.082 1.753 1.958
C -1.182 0.635 0.950
Br -2.565 -0.636 1.568
O 0.057 0.034 0.857
C 0.340 -0.767 -0.228
C -0.591 -1.144 -1.187
C -0.173 -1.947 -2.247
C 1.143 -2.371 -2.347
C 2.061 -1.988 -1.371
C 1.663 -1.190 -0.311
H 0.928 2.416 1.398
H -2.052 2.232 2.078
H -0.767 1.350 2.919
H -1.542 0.975 -0.018
H -1.626 -0.847 -1.117
H -0.896 -2.245 -2.994
H 1.455 -2.991 -3.174
H 3.091 -2.310 -1.437
H 2.359 -0.880 0.455

Bonds of each atom but hydrogen, with their lengths:
F1: C2 1.363
C2: F1 1.363, F3 1.357, C4 1.508, H14 1.087
F3: C2 1.357
C4: C2 1.508, C5 1.509, H15 1.088, H16 1.089
C5: C4 1.509, Br6 1.977, O7 1.380, H17 1.087
Br6: C5 1.977
O7: C5 1.380, C8 1.378
C8: O7 1.378, C9 1.389, C13 1.391
C9: C8 1.389, C10 1.394, H18 1.079
C10: C9 1.394, C11 1.386, H19 1.081
C11: C10 1.386, C12 1.394, H20 1.080
C12: C11 1.394, C13 1.385, H21 1.081
C13: C8 1.391, C12 1.385, H22 1.080

Aromatic bonds: C8:C9, C8:C13, C9:C10, C10:C11, C11:C12, C12:C13

C5 [C@H]: H17, Br6, O7 anticlockwise seen from C4

SMILES: FC(F)C[C@H](Br)Oc1ccccc1

---

18
C4H9F3OSi
C -0.760 -0.233 -2.252
C -0.998 0.897 -1.245
Si 0.537 1.358 -0.312
O 1.276 0.038 0.358
C 1.180 -0.366 1.687
C 0.054 -1.361 1.871
F 0.205 -2.441 1.106
F -1.132 -0.818 1.565
F 0.000 -1.763 3.144
H 0.020 0.032 -2.967
H -1.664 -0.458 -2.817
H -0.447 -1.146 -1.746
H -1.782 0.618 -0.539
H -1.348 1.796 -1.760
H 1.529 1.936 -1.236
H 0.244 2.307 0.787
H 0.985 0.467 2.367
H 2.103 -0.859 1.984

Bonds of each atom but hydrogen, with their lengths:
C1: C2 1.532, H10 1.091, H11 1.090, H12 1.090
C2: C1 1.532, Si3 1.855, H13 1.091, H14 1.094
Si3: C2 1.855, O4 1.655, H15 1.474, H16 1.481
O4: Si3 1.655, C5 1.392
C5: O4 1.392, C6 1.514, H17 1.093, H18 1.088
C6: C5 1.514, F7 1.332, F8 1.340, F9 1.336
F7: C6 1.332
F8: C6 1.340
F9: C6 1.336

SMILES: CC[SiH2]OCC(F)(F)F

---

14
C6H6O2
C 2.010 1.150 2.334
C 0.956 0.611 1.487
C 0.064 0.162 0.805
C -0.972 -0.385 -0.046
O -2.050 -0.731 0.387
C -0.617 -0.506 -1.512
C -1.767 -1.037 -2.328
O -1.657 -1.965 -3.091
H 2.968 1.131 1.819
H 1.783 2.179 2.605
H 2.094 0.567 3.248
H 0.255 -1.149 -1.631
H -0.340 0.487 -1.878
H -2.728 -0.516 -2.202

Bonds of each atom but hydrogen, with their lengths:
C1: C2 1.456, H9 1.088, H10 1.088, H11 1.087
C2: C1 1.456, C3 1.209
C3: C2 1.209, C4 1.448
C4: C3 1.448, O5 1.212, C6 1.513
O5: C4 1.212
C6: C4 1.513, C7 1.507, H12 1.090, H13 1.094
C7: C6 1.507, O8 1.206, H14 1.100
O8: C7 1.206

Double bonds: C4=O5, C7=O8
Triple bond: C2#C3

SMILES: CC#CC(=O)CC=O

---

20
C8H9BrO2
Br 2.135 1.669 2.539
C 0.872 1.020 1.198
C 0.704 -0.488 1.362
C -0.331 -1.013 0.433
C -0.298 -1.853 -0.631
C -1.634 -1.910 -1.146
C -2.374 -1.097 -0.356
O -1.598 -0.539 0.615
C 1.369 1.399 -0.159
C 0.416 1.697 -1.228
O 1.137 2.741 -0.564
H -0.057 1.543 1.408
H 0.435 -0.705 2.395
H 1.650 -0.989 1.155
H 0.571 -2.367 -1.003
H -1.993 -2.479 -1.985
H -3.412 -0.824 -0.340
H 2.347 1.010 -0.424
H 0.703 1.521 -2.256
H -0.644 1.663 -1.012

Bonds of each atom but hydrogen, with their lengths:
Br1: C2 1.953
C2: Br1 1.953, C3 1.526, C9 1.494, H12 1.087
C3: C2 1.526, C4 1.487, H13 1.089, H14 1.090
C4: C3 1.487, C5 1.356, O8 1.365
C5: C4 1.356, C6 1.433, H15 1.076
C6: C5 1.433, C7 1.354, H16 1.075
C7: C6 1.354, O8 1.362, H17 1.073
O8: C4 1.365, C7 1.362
C9: C2 1.494, C10 1.463, O11 1.421, H18 1.085
C10: C9 1.463, O11 1.432, H19 1.082, H20 1.082
O11: C9 1.421, C10 1.432

Aromatic bonds: C4:C5, C4:O8, C5:C6, C6:C7, C7:O8

C2 [C@H]: H12, C3, C9 anticlockwise seen from Br1

SMILES: Br[C@H](Cc1ccco1)[C@H]1CO1